Proton affinity by substituent (computed, isolated molecules, 298.15 K, ±0.6 kcal/mol)

substituent: molecule, product, proton affinity (kcal/mol)
H: C#CCOC(C)=N, C#CC[OH+]C(C)=N, 182.5
cyanomethyl: C#CCOC(=N)CCC#N, C#CC[OH+]C(=N)CCC#N, 185.3
4-chlorophenyl: C#CCOC(=N)Cc1ccc(Cl)cc1, C#CC[OH+]C(=N)Cc1ccc(Cl)cc1, 185.6
vinyl: C#CCOC(=N)CC=C, C#CC[OH+]C(=N)CC=C, 186.0
methylthio: C#CCOC(=N)CSC, C#CC[OH+]C(=N)CSC, 188.2
2-furyl: C#CCOC(=N)Cc1ccco1, C#CC[OH+]C(=N)Cc1ccco1, 191.1